Calculated tautomers (isolated molecules, 298.15 K, ±0.2 to 0.5 kcal/mol):

| tautomer A | tautomer B | ΔH (A to B) (kcal/mol) | ΔG (A to B) (kcal/mol) |
| --- | --- | --- | --- |
| CN(C)CC(N)=S | CN(C)CC(=N)S | 9.5 | 9.4 |
| CN(C)CC(N)=S | CN(C)C=C(N)S | 16.1 | 15.1 |
| N#CCC(N)=S | N#CC=C(N)S | 7.6 | 7.5 |
| N#CCC(N)=S | N#CCC(=N)S | 9.9 | 9.5 |
| N#Cc1ccc(CC(N)=S)cc1 | N#Cc1ccc(C=C(N)S)cc1 | 10.6 | 10.5 |
| N#Cc1ccc(CC(N)=S)cc1 | N#Cc1ccc(CC(=N)S)cc1 | 8.3 | 7.8 |
| NC(=S)CC1CC1 | N=C(S)CC1CC1 | 9.3 | 8.6 |
| NC(=S)CC1CC1 | NC(S)=CC1CC1 | 13.3 | 12.9 |
| NC(=S)CC1CCC1 | NC(S)=CC1CCC1 | 13.7 | 13.4 |
| NC(=S)CC1CCC1 | N=C(S)CC1CCC1 | 8.4 | 8.0 |
| NC(=S)CO | NC(S)=CO | 13.2 | 12.6 |
| NC(=S)CO | NC(S)C=O | 9.1 | 8.7 |
| NC(=S)CO | N=C(S)CO | 8.2 | 8.0 |
| NC(=S)COC(F)(F)F | N=C(S)COC(F)(F)F | 10.7 | 10.6 |
| NC(=S)COC(F)(F)F | NC(S)=COC(F)(F)F | 14.0 | 13.6 |
| NC(=S)C[N+](=O)[O-] | N=C(S)C=[N+]([O-])O | 18.1 | 18.1 |
| NC(=S)C[N+](=O)[O-] | NC(S)=C[N+](=O)[O-] | 6.8 | 7.0 |
| NC(=S)C[N+](=O)[O-] | NC(=S)C=[N+]([O-])O | 5.2 | 5.6 |
| NC(=S)C[N+](=O)[O-] | N=C(S)C[N+](=O)[O-] | 10.3 | 10.0 |